## Effects of one substituent, computed (isolated molecules, 298.15 K, ±0.5 kcal/mol)

### Bond dissociation enthalpy

{"substituent": "dimethylamino", "molecule": "CN(C)C1CCCCC1", "product": "CN(C)C1[CH]CCCC1 + [H]", "bond_dissociation_enthalpy_kcal_per_mol": 98.7}
{"substituent": "H", "molecule": "C1CCCCC1", "product": "[CH]1CCCCC1 + [H]", "bond_dissociation_enthalpy_kcal_per_mol": 99.0}
{"substituent": "formyl", "molecule": "O=CC1CCCCC1", "product": "O=CC1[CH]CCCC1 + [H]", "bond_dissociation_enthalpy_kcal_per_mol": 99.4}
{"substituent": "methoxycarbonyl", "molecule": "COC(=O)C1CCCCC1", "product": "COC(=O)C1[CH]CCCC1 + [H]", "bond_dissociation_enthalpy_kcal_per_mol": 99.7}
{"substituent": "acetoxy", "molecule": "CC(=O)OC1CCCCC1", "product": "CC(=O)OC1[CH]CCCC1 + [H]", "bond_dissociation_enthalpy_kcal_per_mol": 100.2}

{"substituent": "cyclopropyl", "molecule": "c1ccc(C2CC2)nc1", "product": "[c]1cccc(C2CC2)n1 + [H]", "bond_dissociation_enthalpy_kcal_per_mol": 107.0}
{"substituent": "benzyl", "molecule": "c1ccc(Cc2ccccn2)cc1", "product": "[c]1cccc(Cc2ccccc2)n1 + [H]", "bond_dissociation_enthalpy_kcal_per_mol": 107.1}
{"substituent": "methylthio", "molecule": "CSc1ccccn1", "product": "CSc1ccc[c]n1 + [H]", "bond_dissociation_enthalpy_kcal_per_mol": 107.6}
{"substituent": "acetoxy", "molecule": "CC(=O)Oc1ccccn1", "product": "CC(=O)Oc1ccc[c]n1 + [H]", "bond_dissociation_enthalpy_kcal_per_mol": 108.3}
{"substituent": "nitro", "molecule": "O=[N+]([O-])c1ccccn1", "product": "O=[N+]([O-])c1ccc[c]n1 + [H]", "bond_dissociation_enthalpy_kcal_per_mol": 108.9}

### Proton affinity

{"substituent": "hydroxy", "molecule": "OCOc1cccc(-c2ccccc2)c1", "product": "OC[OH+]c1cccc(-c2ccccc2)c1", "proton_affinity_kcal_per_mol": 189.3}
{"substituent": "H", "molecule": "COc1cccc(-c2ccccc2)c1", "product": "C[OH+]c1cccc(-c2ccccc2)c1", "proton_affinity_kcal_per_mol": 189.4}
{"substituent": "methylthio", "molecule": "CSCOc1cccc(-c2ccccc2)c1", "product": "CSC[OH+]c1cccc(-c2ccccc2)c1", "proton_affinity_kcal_per_mol": 194.4}
{"substituent": "carboxy", "molecule": "O=C(O)COc1cccc(-c2ccccc2)c1", "product": "O=C(O)C[OH+]c1cccc(-c2ccccc2)c1", "proton_affinity_kcal_per_mol": 194.5}
{"substituent": "hydroxymethyl", "molecule": "OCCOc1cccc(-c2ccccc2)c1", "product": "OCC[OH+]c1cccc(-c2ccccc2)c1", "proton_affinity_kcal_per_mol": 198.4}